## Deprotonation enthalpies of CSC=CS (computed, gas phase, 298.15 K, machine-learned potential, ±0.4 kcal/mol)

ion formed	atom	deprotonation enthalpy (kcal/mol)
CSC=C[S-]	S	340.0